**Isomers (calculated, isolated molecules, 298.15 K)**

C5H8O4 (±0.19 kcal/mol):

{"isomer": "O=C(O)C/C=C/COO", "relative_enthalpy_kcal_per_mol": 0.8}
{"isomer": "O=C(O)C/C=C\\COO", "relative_enthalpy_kcal_per_mol": 0.0}

C16H22N4O4 (±1 kcal/mol):

{"isomer": "CC(=O)[C@H]1C[C@@H](OC(=O)[C@H]2Cc3nncnc3[C@H]2N)C[C@@H]1CCO", "relative_enthalpy_kcal_per_mol": 1.7}
{"isomer": "C=C(C(=O)OC)[C@H]1CNC[C@H]2N[C@H](NC(=O)Nc3ccco3)C[C@H]21", "relative_enthalpy_kcal_per_mol": 0.0}
{"isomer": "C=Cc1nc(N(C)[C@](O)(NO)C(C)(C)C)c(C(=O)OC)cc1C#N", "relative_enthalpy_kcal_per_mol": 33.1}
{"isomer": "COC(=O)[C@H]1CCN[C@H]2CCCC[C@@]3(NC(=O)c4cnno4)C[C@]213", "relative_enthalpy_kcal_per_mol": 34.2}

C11H11ClF2O2 (±0.7 kcal/mol):

{"isomer": "FC(F)c1cccc(O[C@H]2CCOC2)c1Cl", "relative_enthalpy_kcal_per_mol": 33.1}
{"isomer": "O=C(Cc1ccc(Cl)cc1)C[C@H](O)C(F)F", "relative_enthalpy_kcal_per_mol": 11.8}
{"isomer": "CC(=O)O[C@H](CC(F)F)c1ccc(Cl)cc1", "relative_enthalpy_kcal_per_mol": 0.0}